Bonds broken and formed, calculated (gas phase, 298.15 K, bond dissociation enthalpies in kJ/mol, machine-learned potential, ±2 kJ/mol)

CC(C)(C)c1ccc(C=[N+]=[N-])cc1 + ClCl → CC(C)(CCl)c1ccc(C=[N+]=[N-])cc1 + Cl: ΔH -119.9 kJ/mol
  broken: C-H in CC(C)(C)c1ccc(C=[N+]=[N-])cc1 426.8, Cl-Cl in ClCl 242.0
  formed: C-Cl in CC(C)(CCl)c1ccc(C=[N+]=[N-])cc1 357.6, H-Cl in Cl 431.1

CC(C)(C)c1ccc(CC#N)cc1 + S → CS + CC(C)c1ccc(CC#N)cc1: ΔH 23.8 kJ/mol
  broken: C-C in CC(C)(C)c1ccc(CC#N)cc1 317.6, S-H in S 380.5
  formed: C-S in CS 311.1, C-H in CC(C)c1ccc(CC#N)cc1 363.2